**Effects of one substituent, computed (isolated molecules, 298.15 K, from a machine-learned potential, ±2 kJ/mol)**

Bond dissociation enthalpy

substituent,molecule,product,bond dissociation enthalpy (kJ/mol)
dimethylamino,CN(C)c1ccc2c(C=O)c[nH]c2c1,CN(C)c1[c]c2[nH]cc(C=O)c2cc1 + [H],471.6
ethyl,CCc1ccc2c(C=O)c[nH]c2c1,CCc1[c]c2[nH]cc(C=O)c2cc1 + [H],475.2
H,O=Cc1c[nH]c2ccccc12,O=Cc1c[nH]c2[c]cccc12 + [H],475.3
acetamido,CC(=O)Nc1ccc2c(C=O)c[nH]c2c1,CC(=O)Nc1[c]c2[nH]cc(C=O)c2cc1 + [H],477.9
hydroxy,O=Cc1c[nH]c2cc(O)ccc12,O=Cc1c[nH]c2[c]c(O)ccc12 + [H],479.3
ethynyl,C#Cc1ccc2c(C=O)c[nH]c2c1,C#Cc1[c]c2[nH]cc(C=O)c2cc1 + [H],481.0
trifluoromethyl,O=Cc1c[nH]c2cc(C(F)(F)F)ccc12,O=Cc1c[nH]c2[c]c(C(F)(F)F)ccc12 + [H],482.0
chloro,O=Cc1c[nH]c2cc(Cl)ccc12,O=Cc1c[nH]c2[c]c(Cl)ccc12 + [H],483.2

Deprotonation enthalpy

substituent,molecule,product,deprotonation enthalpy (kJ/mol)
bromo,CC(C)(C)c1ccc(Br)[nH]1,CC(C)(C)c1ccc(Br)[n-]1,1439.7
chloro,CC(C)(C)c1ccc(Cl)[nH]1,CC(C)(C)c1ccc(Cl)[n-]1,1443.5
hydroxy,CC(C)(C)c1ccc(O)[nH]1,CC(C)(C)c1ccc(O)[n-]1,1462.5
benzyl,CC(C)(C)c1ccc(Cc2ccccc2)[nH]1,CC(C)(C)c1ccc(Cc2ccccc2)[n-]1,1472.2
dimethylamino,CN(C)c1ccc(C(C)(C)C)[nH]1,CN(C)c1ccc(C(C)(C)C)[n-]1,1476.2
aminomethyl,CC(C)(C)c1ccc(CN)[nH]1,CC(C)(C)c1ccc(CN)[n-]1,1476.3
tert-butyl,CC(C)(C)c1ccc(C(C)(C)C)[nH]1,CC(C)(C)c1ccc(C(C)(C)C)[n-]1,1477.3
amino,CC(C)(C)c1ccc(N)[nH]1,CC(C)(C)c1ccc(N)[n-]1,1483.5

Proton affinity

substituent,molecule,product,proton affinity (kJ/mol)
trifluoromethyl,NCC(CC1CCC1)C(F)(F)F,[NH3+]CC(CC1CCC1)C(F)(F)F,908.2
H,NCCCC1CCC1,[NH3+]CCCC1CCC1,931.3
chloromethyl,NCC(CCl)CC1CCC1,[NH3+]CC(CCl)CC1CCC1,939.5
phenyl,NCC(CC1CCC1)c1ccccc1,[NH3+]CC(CC1CCC1)c1ccccc1,946.5
4-methylphenyl,Cc1ccc(C(CN)CC2CCC2)cc1,Cc1ccc(C(C[NH3+])CC2CCC2)cc1,952.1
amino,NCC(N)CC1CCC1,NC(C[NH3+])CC1CCC1,965.2
carbamoyl,NCC(CC1CCC1)C(N)=O,NC(=O)C(C[NH3+])CC1CCC1,971.4